Vibrations of CC(C)(C)[C@@H]1C[C@@H]1CF, C8H15F (calculated, isolated molecules, harmonic):

Frequencies (harmonic, cm-1): 66, 93, 178, 208, 249, 256, 288, 316, 324, 351, 373, 404, 451, 495, 596, 692, 822, 847, 873, 948, 949, 954, 964, 998, 1030, 1035, 1049, 1064, 1072, 1121, 1151, 1203, 1237, 1248, 1260, 1295, 1328, 1387, 1399, 1401, 1417, 1436, 1453, 1488, 1493, 1495, 1508, 1512, 1519, 1522, 1541, 3023, 3026, 3035, 3070, 3097, 3099, 3102, 3105, 3118, 3124, 3128, 3135, 3140, 3166, 3230
Zero-point energy: 135.7 kcal/mol
Entropy at 298.15 K (vibrations below 60 cm^-1 counted as 60): 405.0 J/(mol K)
Rotational constants (GHz): 2.235, 1.249, 1.023